# Calculated bond lengths and angles of C1C[C@H](S[C@H]2CCCO2)CC[C@H]2COCC[C@H]2C1 (isolated molecules, atoms numbered as in the SMILES, hydrogens last)

bond	length (Å)
C1-C2	1.534
C2-C3	1.538
C3-S4	1.826
S4-C5	1.815
C5-C6	1.543
C6-C7	1.535
C7-C8	1.519
C8-O9	1.424
C3-C10	1.533
C10-C11	1.531
C11-C12	1.539
C12-C13	1.525
C13-O14	1.414
O14-C15	1.416
C15-C16	1.516
C16-C17	1.531
C17-C18	1.525
C18-C1	1.526
O9-C5	1.417
C17-C12	1.540
C1-H19	1.093
C1-H20	1.093
C2-H21	1.087
C2-H22	1.090
C3-H23	1.094
C5-H24	1.089
C6-H25	1.087
C6-H26	1.089
C7-H27	1.088
C7-H28	1.089
C8-H29	1.095
C8-H30	1.086
C10-H31	1.091
C10-H32	1.095
C11-H33	1.092
C11-H34	1.092
C12-H35	1.091
C13-H36	1.099
C13-H37	1.089
C15-H38	1.099
C15-H39	1.088
C16-H40	1.093
C16-H41	1.093
C17-H42	1.098
C18-H43	1.094
C18-H44	1.093

angle	value (degrees)
C2-C1-C18	118.1
C1-C2-C3	114.7
C2-C3-S4	111.9
C2-C3-C10	114.3
S4-C3-C10	106.4
C3-S4-C5	100.2
S4-C5-C6	108.6
S4-C5-O9	113.9
C6-C5-O9	106.6
C5-C6-C7	103.6
C6-C7-C8	102.0
C7-C8-O9	103.7
C8-O9-C5	106.7
C3-C10-C11	117.0